Bond dissociation enthalpies, calculated (gas phase, 298.15 K, some bonds left out, machine-learned potential, ±0.5 kcal/mol)

**C=Cc1ccnc(OC(F)(F)F)n1**

{"bond": "C-F", "radicals_formed": "C=Cc1ccnc(O[C](F)F)n1 + [F]", "bond_dissociation_enthalpy_kcal_per_mol": 126.7}
{"bond": "C-H", "radicals_formed": "C=Cc1[c]cnc(OC(F)(F)F)n1 + [H]", "bond_dissociation_enthalpy_kcal_per_mol": 116.0}
{"bond": "C-C", "radicals_formed": "[CH]=C + FC(F)(F)Oc1n[c]ccn1", "bond_dissociation_enthalpy_kcal_per_mol": 114.2}
{"bond": "C-O", "radicals_formed": "C=Cc1ccn[c]n1 + [O]C(F)(F)F", "bond_dissociation_enthalpy_kcal_per_mol": 112.2}
{"bond": "C-H", "radicals_formed": "[CH]=Cc1ccnc(OC(F)(F)F)n1 + [H]", "bond_dissociation_enthalpy_kcal_per_mol": 112.1}
{"bond": "C-H", "radicals_formed": "C=[C]c1ccnc(OC(F)(F)F)n1 + [H]", "bond_dissociation_enthalpy_kcal_per_mol": 111.7}
{"bond": "C-H", "radicals_formed": "C=Cc1c[c]nc(OC(F)(F)F)n1 + [H]", "bond_dissociation_enthalpy_kcal_per_mol": 108.0}
{"bond": "C-O", "radicals_formed": "C=Cc1ccnc([O])n1 + F[C](F)F", "bond_dissociation_enthalpy_kcal_per_mol": 93.5}

**CC(=O)Oc1cnc(CO)nc1**

{"bond": "O-H", "radicals_formed": "CC(=O)Oc1cnc(C[O])nc1 + [H]", "bond_dissociation_enthalpy_kcal_per_mol": 109.0}
{"bond": "C-H", "radicals_formed": "CC(=O)Oc1[c]nc(CO)nc1 + [H]", "bond_dissociation_enthalpy_kcal_per_mol": 107.4}
{"bond": "C-C", "radicals_formed": "CC(=O)Oc1cn[c]nc1 + [CH2]O", "bond_dissociation_enthalpy_kcal_per_mol": 100.7}
{"bond": "C-O", "radicals_formed": "CC([O])=O + OCc1nc[c]cn1", "bond_dissociation_enthalpy_kcal_per_mol": 100.1}
{"bond": "C-H", "radicals_formed": "[CH2]C(=O)Oc1cnc(CO)nc1 + [H]", "bond_dissociation_enthalpy_kcal_per_mol": 98.5}
{"bond": "C-C", "radicals_formed": "[CH3] + O=[C]Oc1cnc(CO)nc1", "bond_dissociation_enthalpy_kcal_per_mol": 95.8}
{"bond": "C-O", "radicals_formed": "[CH2]c1ncc(OC(C)=O)cn1 + [OH]", "bond_dissociation_enthalpy_kcal_per_mol": 85.4}
{"bond": "C-H", "radicals_formed": "CC(=O)Oc1cnc([CH]O)nc1 + [H]", "bond_dissociation_enthalpy_kcal_per_mol": 80.0}
{"bond": "C-O", "radicals_formed": "C[C]=O + [O]c1cnc(CO)nc1", "bond_dissociation_enthalpy_kcal_per_mol": 77.6}

**CC(=O)Nc1nccc(O)n1**

{"bond": "C-H", "radicals_formed": "CC(=O)Nc1nc[c]c(O)n1 + [H]", "bond_dissociation_enthalpy_kcal_per_mol": 117.6}
{"bond": "C-O", "radicals_formed": "CC(=O)Nc1n[c]ccn1 + [OH]", "bond_dissociation_enthalpy_kcal_per_mol": 116.5}
{"bond": "C-N", "radicals_formed": "CC([NH])=O + Oc1ccn[c]n1", "bond_dissociation_enthalpy_kcal_per_mol": 113.0}
{"bond": "C-H", "radicals_formed": "CC(=O)Nc1n[c]cc(O)n1 + [H]", "bond_dissociation_enthalpy_kcal_per_mol": 108.2}
{"bond": "N-H", "radicals_formed": "CC(=O)[N]c1nccc(O)n1 + [H]", "bond_dissociation_enthalpy_kcal_per_mol": 107.1}
{"bond": "O-H", "radicals_formed": "CC(=O)Nc1nccc([O])n1 + [H]", "bond_dissociation_enthalpy_kcal_per_mol": 101.5}
{"bond": "C-H", "radicals_formed": "[CH2]C(=O)Nc1nccc(O)n1 + [H]", "bond_dissociation_enthalpy_kcal_per_mol": 98.0}
{"bond": "C-N", "radicals_formed": "C[C]=O + [NH]c1nccc(O)n1", "bond_dissociation_enthalpy_kcal_per_mol": 91.6}
{"bond": "C-C", "radicals_formed": "[CH3] + O=[C]Nc1nccc(O)n1", "bond_dissociation_enthalpy_kcal_per_mol": 88.3}

**COCC(=O)CO[N+](=O)[O-]**

{"bond": "C-H", "radicals_formed": "[CH2]OCC(=O)CO[N+](=O)[O-] + [H]", "bond_dissociation_enthalpy_kcal_per_mol": 97.4}
{"bond": "C-O", "radicals_formed": "[CH3] + [O]CC(=O)CO[N+](=O)[O-]", "bond_dissociation_enthalpy_kcal_per_mol": 84.5}
{"bond": "C-H", "radicals_formed": "CO[CH]C(=O)CO[N+](=O)[O-] + [H]", "bond_dissociation_enthalpy_kcal_per_mol": 84.2}
{"bond": "C-C", "radicals_formed": "COC[C]=O + [CH2]O[N+](=O)[O-]", "bond_dissociation_enthalpy_kcal_per_mol": 81.9}
{"bond": "C-C", "radicals_formed": "[CH2]OC + O=[C]CO[N+](=O)[O-]", "bond_dissociation_enthalpy_kcal_per_mol": 81.1}
{"bond": "C-O", "radicals_formed": "C[O] + [CH2]C(=O)CO[N+](=O)[O-]", "bond_dissociation_enthalpy_kcal_per_mol": 78.6}
{"bond": "C-O", "radicals_formed": "[CH2]C(=O)COC + [O][N+](=O)[O-]", "bond_dissociation_enthalpy_kcal_per_mol": 74.1}
{"bond": "N-O", "radicals_formed": "COCC(=O)C[O] + O=[N+][O-]", "bond_dissociation_enthalpy_kcal_per_mol": 41.0}